Computed conformers (gas phase, atoms numbered as in the SMILES, hydrogens last, machine-learned potential, ±0.4 kJ/mol)

C#Cc1ccc2cc(SC)oc2c1

conformer,shape,relative energy (kJ/mol)
1,C7-C8-S9-C10 129°,0.00
2,C7-C8-S9-C10 180°,4.47

C=Cc1cc2ccc(-c3ccccc3)cc2o1

conformer,shape,relative energy (kJ/mol)
1,C1-C2-C3-C4 -180°; C7-C8-C9-C10 39°,0.00
2,C1-C2-C3-C4 3°; C7-C8-C9-C10 -142°,7.03

C=Cc1cc2ccc(Br)cc2o1

conformer,shape,relative energy (kJ/mol)
1,C1-C2-C3-C4 180°,0.00
2,C1-C2-C3-C4 0°,6.96

19
C=Cc1cc2ccc(Br)cc2o1 conformer 1, 0.00 kJ/mol
C -1.015 -1.979 3.059
C -0.155 -2.170 2.052
C 0.055 -1.234 0.973
C 0.881 -1.284 -0.105
C 0.664 -0.070 -0.840
C 1.171 0.498 -2.012
C 0.693 1.736 -2.413
C -0.281 2.396 -1.652
Br -0.902 4.078 -2.245
C -0.808 1.865 -0.485
C -0.306 0.629 -0.115
O -0.681 -0.073 0.988
H -1.615 -1.084 3.118
H -1.125 -2.720 3.836
H 0.442 -3.070 1.999
H 1.557 -2.089 -0.339
H 1.921 -0.011 -2.600
H 1.063 2.202 -3.313
H -1.559 2.380 0.094

19
C=Cc1cc2ccc(Br)cc2o1 conformer 2, 6.96 kJ/mol
C -0.495 -2.394 -3.063
C 0.240 -2.199 -1.964
C 0.064 -1.091 -1.047
C -0.781 -0.026 -1.006
C -0.443 0.713 0.176
C -0.907 1.878 0.795
C -0.304 2.290 1.973
C 0.749 1.549 2.525
Br 1.535 2.156 4.132
C 1.238 0.391 1.941
C 0.611 0.009 0.766
O 0.925 -1.087 0.029
H -0.312 -3.242 -3.705
H -1.290 -1.718 -3.344
H 1.030 -2.890 -1.703
H -1.547 0.201 -1.726
H -1.719 2.450 0.371
H -0.640 3.184 2.476
H 2.049 -0.173 2.373

C=Cc1cc2ccc(C#N)cc2o1

conformer,shape,relative energy (kJ/mol)
1,C1-C2-C3-C4 180°,0.00
2,C1-C2-C3-C4 0°,6.68